## Heats of reaction (computed, isolated molecules, 298.15 K, ±1.8 to 4 kJ/mol)

reaction	type	ΔH (kJ/mol)
C#CCN(C)C(=O)CCCl + chlorine, ClCl ⇌ C#CCN(C)C(=O)CC(Cl)Cl + hydrogen chloride, Cl	chlorination of a saturated carbon	-109
C#CCN(C)C(=O)CCCl + hydrogen, [H][H] ⇌ C=CCN(C)C(=O)CCCl	hydrogenation of the C#C bond to C=C	-179
CS(=O)(=O)C=C[N+](=O)[O-] + bromine, BrBr ⇌ CS(=O)(=O)C(Br)C(Br)[N+](=O)[O-]	addition of bromine to the C=C bond	-84
CS(=O)(=O)C=C[N+](=O)[O-] + 3 hydrogen, [H][H] ⇌ CS(=O)(=O)C=CN + 2 water, O	reduction of the nitro group with hydrogen	-509
CC(CS)CC#N + water, O ⇌ CC(CS)CC(N)=O	addition of water to the C≡N bond	-71
CC(CS)CC#N + chlorine, ClCl ⇌ N#CCC(CS)CCl + hydrogen chloride, Cl	chlorination of a saturated carbon	-115
CCOc1cc[nH]c1 + chlorine, ClCl ⇌ CCOc1c[nH]c(Cl)c1 + hydrogen chloride, Cl	chlorination of the aromatic ring	-114
CCOc1cc[nH]c1 + methane, C ⇌ ethane, CC + COc1cc[nH]c1	exchange of groups with methane	25
COC(=O)c1ccc2ccc(CN)cc2n1 + methane, C ⇌ methyl formate, COC=O + Cc1ccc2ccc(CN)cc2n1	exchange of groups with methane	23
COC(=O)c1ccc2ccc(CN)cc2n1 + water, O ⇌ methanol, CO + NCc1ccc2ccc(C(=O)O)nc2c1	hydrolysis of the C(=O)-O bond	5
NC(=O)c1cc2ccc(Br)cc2o1 + water, O ⇌ ammonia, N + O=C(O)c1cc2ccc(Br)cc2o1	hydrolysis of the C(=O)-N bond	17
NC(=O)c1cc2ccc(Br)cc2o1 + nitric acid, O[N+](=O)[O-] ⇌ NC(=O)c1cc2cc([N+](=O)[O-])c(Br)cc2o1 + water, O	nitration of the aromatic ring with nitric acid	-94
NC(=O)N1CCC([N+](=O)[O-])CC1=O + 3 hydrogen, [H][H] ⇌ NC(=O)N1CCC(N)CC1=O + 2 water, O	reduction of the nitro group with hydrogen	-439
NC(=O)N1CCC([N+](=O)[O-])CC1=O + chlorine, ClCl ⇌ NC(=O)N1CCC([N+](=O)[O-])C(Cl)C1=O + hydrogen chloride, Cl	chlorination of a saturated carbon	-97
CC(=O)N=CB(O)O + chlorine, ClCl ⇌ O=C(CCl)N=CB(O)O + hydrogen chloride, Cl	chlorination of a saturated carbon	-100
CC(=O)N=CB(O)O + methane, C ⇌ ethane, CC + O=CN=CB(O)O	exchange of groups with methane	47
OCc1nn[nH]n1 ⇌ O=Cc1nn[nH]n1 + hydrogen, [H][H]	loss of hydrogen from the alcohol	86
OCc1nn[nH]n1 + chlorine, ClCl ⇌ OC(Cl)c1nn[nH]n1 + hydrogen chloride, Cl	chlorination of a saturated carbon	-130
CC(C)(C)C1=CCCC1C(F)(F)F + hydrogen chloride, Cl ⇌ CC(C)(C)C1(Cl)CCCC1C(F)(F)F	addition of hydrogen chloride to the C=C bond	-34
CC(C)(C)C1=CCCC1C(F)(F)F + water, O ⇌ CC(C)(C)C1C(O)CCC1C(F)(F)F	addition of water to the C=C bond	-34
O=C(Cl)CF + methane, C ⇌ CCF + O=CCl	exchange of groups with methane	20
O=C(Cl)CF + methane, C ⇌ acetyl chloride, CC(=O)Cl + fluoromethane, CF	exchange of groups with methane	0
C#Cc1nc(C2CC2)c[nH]1 + methane, C ⇌ acetylene, C#C + Cc1nc(C2CC2)c[nH]1	exchange of groups with methane	21
C#Cc1nc(C2CC2)c[nH]1 + hydrogen, [H][H] ⇌ C#Cc1nc(CCC)c[nH]1	opening of the three-membered ring with hydrogen	-156